Heats of reaction, calculated (gas phase, 298.15 K, from a machine-learned potential, ±0.8 kcal/mol)

| reaction | ΔH (kcal/mol) | ΔG (kcal/mol) |
| --- | --- | --- |
| C=CCC=C + CCCc1ccccc1 -> C=CCC=CCCc1ccccc1 + C | -6.2 | -3.2 |
| CC + CC(=O)Nc1cocc1NC=O -> CC(=O)Nc1cocc1NC(C)=O + C | -9.0 | -8.8 |
| Cc1cccc2ccc(O)c(Cl)c12 + Cl -> Cc1cccc2ccc(O)cc12 + ClCl | 25.2 | 24.3 |